## Binding of pairs of molecules (calculated, isolated molecules, best geometry found, against the relaxed molecules far apart, machine-learned potential, ±0.004 eV)

{"pair": "C=CN(C)CO with chloroform (ClC(Cl)Cl)", "energy_gained_on_contact_ev": 0.286, "closest_contact": "C···H 2.50 Å"}
{"pair": "C=CCC=C with dimethyl sulfide (CSC)", "energy_gained_on_contact_ev": 0.133, "closest_contact": "H···H 2.62 Å"}
{"pair": "CC[C@@H](O)OC with hydrogen fluoride (F)", "energy_gained_on_contact_ev": 0.410, "closest_contact": "O···H 1.65 Å"}
{"pair": "C=C/C=C/S with trimethylamine (CN(C)C)", "energy_gained_on_contact_ev": 0.278, "closest_contact": "H···N 2.05 Å"}
{"pair": "benzene (c1ccccc1) with carbon disulfide (S=C=S)", "energy_gained_on_contact_ev": 0.120, "closest_contact": "C···C 3.52 Å"}
{"pair": "CC(=O)NCBr with toluene (Cc1ccccc1)", "energy_gained_on_contact_ev": 0.320, "closest_contact": "H···H 2.60 Å"}